Conformers (computed, isolated molecules, atoms numbered as in the SMILES, hydrogens last, from a machine-learned potential, ±0.1 kcal/mol)

C=C[C@H](C#N)S/C=C/C=O

conformer: shape, ΔE (kcal/mol)
1: C1-C2-C3-C4 4°; C2-C3-S6-C7 64°; C3-S6-C7-C8 -175°; C7-C8-C9-O10 -180°, 0.00
2: C1-C2-C3-C4 7°; C2-C3-S6-C7 -175°; C3-S6-C7-C8 166°; C7-C8-C9-O10 -180°, 1.13
3: C1-C2-C3-C4 7°; C2-C3-S6-C7 62°; C3-S6-C7-C8 171°; C7-C8-C9-O10 -4°, 1.51
4: C1-C2-C3-C4 -122°; C2-C3-S6-C7 72°; C3-S6-C7-C8 -159°; C7-C8-C9-O10 179°, 1.72
5: C1-C2-C3-C4 -126°; C2-C3-S6-C7 -62°; C3-S6-C7-C8 -173°; C7-C8-C9-O10 179°, 1.75

C=C[C@H](C#N)S/C=C\C=O

1: C1-C2-C3-C4 -130°; C2-C3-S6-C7 172°; C3-S6-C7-C8 178°; C7-C8-C9-O10 0°, 0.00
2: C1-C2-C3-C4 5°; C2-C3-S6-C7 64°; C3-S6-C7-C8 -165°; C7-C8-C9-O10 -178°, 0.71
3: C1-C2-C3-C4 5°; C2-C3-S6-C7 64°; C3-S6-C7-C8 176°; C7-C8-C9-O10 179°, 0.75
4: C1-C2-C3-C4 6°; C2-C3-S6-C7 -171°; C3-S6-C7-C8 177°; C7-C8-C9-O10 -180°, 1.88
5: C1-C2-C3-C4 -121°; C2-C3-S6-C7 72°; C3-S6-C7-C8 -153°; C7-C8-C9-O10 -176°, 2.30

C=C[C@H](C#N)S/C=C/Oc1ccccc1

1: C1-C2-C3-C4 6°; C2-C3-S6-C7 -174°; C3-S6-C7-C8 -96°; C7-C8-O9-C10 -158°; C8-O9-C10-C11 33°, 0.00
2: C1-C2-C3-C4 -133°; C2-C3-S6-C7 176°; C3-S6-C7-C8 -96°; C7-C8-O9-C10 -158°; C8-O9-C10-C11 -147°, 0.70
3: C1-C2-C3-C4 -125°; C2-C3-S6-C7 66°; C3-S6-C7-C8 95°; C7-C8-O9-C10 160°; C8-O9-C10-C11 -36°, 0.80
4: C1-C2-C3-C4 -123°; C2-C3-S6-C7 64°; C3-S6-C7-C8 94°; C7-C8-O9-C10 -162°; C8-O9-C10-C11 38°, 2.54
5: C1-C2-C3-C4 -133°; C2-C3-S6-C7 -62°; C3-S6-C7-C8 -114°; C7-C8-O9-C10 -2°; C8-O9-C10-C11 88°, 2.57

C=C[C@H](C#N)S/C=C/c1ccc(N)cc1

1: C1-C2-C3-C4 8°; C2-C3-S6-C7 68°; C3-S6-C7-C8 -130°; C7-C8-C9-C10 -171°; C11-C12-N13-H24 157°, 0.00
2: C1-C2-C3-C4 6°; C2-C3-S6-C7 -176°; C3-S6-C7-C8 130°; C7-C8-C9-C10 169°; C11-C12-N13-H24 -26°, 0.87
3: C1-C2-C3-C4 -131°; C2-C3-S6-C7 170°; C3-S6-C7-C8 130°; C7-C8-C9-C10 169°; C11-C12-N13-H24 -158°, 1.42
4: C1-C2-C3-C4 -126°; C2-C3-S6-C7 61°; C3-S6-C7-C8 98°; C7-C8-C9-C10 171°; C11-C12-N13-H24 26°, 2.35

C=C[C@H](C#N)S/C=C\c1ccc(N)cc1

1: C1-C2-C3-C4 5°; C2-C3-S6-C7 64°; C3-S6-C7-C8 -157°; C7-C8-C9-C10 156°; C11-C12-N13-H24 158°, 0.00
2: C1-C2-C3-C4 4°; C2-C3-S6-C7 63°; C3-S6-C7-C8 -162°; C7-C8-C9-C10 158°; C11-C12-N13-H24 157°, 0.03
3: C1-C2-C3-C4 5°; C2-C3-S6-C7 65°; C3-S6-C7-C8 162°; C7-C8-C9-C10 -154°; C11-C12-N13-H24 27°, 0.09
4: C1-C2-C3-C4 7°; C2-C3-S6-C7 -170°; C3-S6-C7-C8 154°; C7-C8-C9-C10 -153°; C11-C12-N13-H24 26°, 0.84
5: C1-C2-C3-C4 8°; C2-C3-S6-C7 -174°; C3-S6-C7-C8 52°; C7-C8-C9-C10 -151°; C11-C12-N13-H24 -157°, 1.69